Calculated enthalpies of homolysis (gas phase, 298.15 K, some bonds left out, ±3 kJ/mol):

CC(c1ccncc1)C1CCCC1

| bond | radicals formed | enthalpy of homolysis (kJ/mol) |
| --- | --- | --- |
| C-C | methyl radical ([CH3]) + [CH](c1ccncc1)C1CCCC1 | 324.7 |
| C-C | C[CH]C1CCCC1 + [c]1ccncc1 | 425.4 |
| C-C | C[CH]c1ccncc1 + [CH]1CCCC1 | 309.6 |
| C-H | [CH2]C(c1ccncc1)C1CCCC1 + hydrogen atom ([H]) | 426.7 |
| C-H | C[C](c1ccncc1)C1CCCC1 + hydrogen atom ([H]) | 368.5 |
| C-H | CC(c1[c]cncc1)C1CCCC1 + hydrogen atom ([H]) | 470.8 |
| C-H | CC(c1c[c]ncc1)C1CCCC1 + hydrogen atom ([H]) | 447.8 |
| C-H | CC([C]1CCCC1)c1ccncc1 + hydrogen atom ([H]) | 398.0 |
| C-H | CC(c1ccncc1)C1[CH]CCC1 + hydrogen atom ([H]) | 403.8 |
| C-H | CC(c1ccncc1)C1C[CH]CC1 + hydrogen atom ([H]) | 401.8 |

CC(c1ccsc1)n1cc(C(F)(F)S(=O)(=O)C2CCCCN2)nn1

| bond | radicals formed | enthalpy of homolysis (kJ/mol) |
| --- | --- | --- |
| C-C | methyl radical ([CH3]) + O=S(=O)(C1CCCCN1)C(F)(F)c1cn([CH]c2ccsc2)nn1 | 333.9 |
| C-C | C[CH]n1cc(C(F)(F)S(=O)(=O)C2CCCCN2)nn1 + [c]1ccsc1 | 418.2 |
| C-N | C[CH]c1ccsc1 + O=S(=O)(C1CCCCN1)C(F)(F)C1=C[N]N=N1 | 367.4 |
| C-C | CC(c1ccsc1)n1c[c]nn1 + O=S(=O)([C](F)F)C1CCCCN1 | 479.4 |
| C-F | CC(c1ccsc1)n1cc([C](F)S(=O)(=O)C2CCCCN2)nn1 + fluorine atom ([F]) | 452.1 |
| C-S | CC(c1ccsc1)n1cc([C](F)F)nn1 + O=[S](=O)C1CCCCN1 | 229.2 |
| C-S | CC(c1ccsc1)n1cc(C(F)(F)[S](=O)=O)nn1 + [CH]1CCCCN1 | 280.9 |
| C-H | [CH2]C(c1ccsc1)n1cc(C(F)(F)S(=O)(=O)C2CCCCN2)nn1 + hydrogen atom ([H]) | 431.7 |
| C-H | C[C](c1ccsc1)n1cc(C(F)(F)S(=O)(=O)C2CCCCN2)nn1 + hydrogen atom ([H]) | 366.6 |
| C-H | CC(c1[c]csc1)n1cc(C(F)(F)S(=O)(=O)C2CCCCN2)nn1 + hydrogen atom ([H]) | 484.6 |
| C-H | CC(c1c[c]sc1)n1cc(C(F)(F)S(=O)(=O)C2CCCCN2)nn1 + hydrogen atom ([H]) | 494.4 |
| C-H | CC(c1[c]scc1)n1cc(C(F)(F)S(=O)(=O)C2CCCCN2)nn1 + hydrogen atom ([H]) | 494.1 |
| C-H | CC(c1ccsc1)n1[c]c(C(F)(F)S(=O)(=O)C2CCCCN2)nn1 + hydrogen atom ([H]) | 513.4 |
| C-H | CC(c1ccsc1)n1cc(C(F)(F)S(=O)(=O)C2C[CH]CCN2)nn1 + hydrogen atom ([H]) | 415.7 |
| C-H | CC(c1ccsc1)n1cc(C(F)(F)S(=O)(=O)C2CC[CH]CN2)nn1 + hydrogen atom ([H]) | 419.9 |
| C-H | CC(c1ccsc1)n1cc(C(F)(F)S(=O)(=O)C2CCC[CH]N2)nn1 + hydrogen atom ([H]) | 393.5 |
| N-H | CC(c1ccsc1)n1cc(C(F)(F)S(=O)(=O)C2CCCC[N]2)nn1 + hydrogen atom ([H]) | 413.5 |

CC(c1cnccn1)c1cnon1

| bond | radicals formed | enthalpy of homolysis (kJ/mol) |
| --- | --- | --- |
| C-C | methyl radical ([CH3]) + [CH](c1cnccn1)c1cnon1 | 301.2 |
| C-C | C[CH]c1cnccn1 + [c]1cnon1 | 411.9 |
| C-H | [CH2]C(c1cnccn1)c1cnon1 + hydrogen atom ([H]) | 431.0 |
| C-H | C[C](c1cnccn1)c1cnon1 + hydrogen atom ([H]) | 341.6 |
| C-H | CC(c1[c]nccn1)c1cnon1 + hydrogen atom ([H]) | 450.5 |
| C-H | CC(c1cn[c]cn1)c1cnon1 + hydrogen atom ([H]) | 452.7 |
| C-H | CC(c1cnc[c]n1)c1cnon1 + hydrogen atom ([H]) | 450.8 |
| C-H | CC(c1[c]non1)c1cnccn1 + hydrogen atom ([H]) | 501.2 |

CC(c1cnco1)c1ccn(B(O)O)c1CN

| bond | radicals formed | enthalpy of homolysis (kJ/mol) |
| --- | --- | --- |
| C-C | methyl radical ([CH3]) + NCc1c([CH]c2cnco2)ccn1B(O)O | 297.9 |
| C-C | C[CH]c1ccn(B(O)O)c1CN + [c]1cnco1 | 422.7 |
| C-C | C[CH]c1cnco1 + NCc1[c]ccn1B(O)O | 391.4 |
| B-N | CC(C1=C(CN)[N]C=C1)c1cnco1 + O[B]O | 496.4 |
| B-O | CC(c1cnco1)c1ccn([B]O)c1CN + hydroxyl radical ([OH]) | 649.9 |
| C-C | CC(c1[c]n(B(O)O)cc1)c1cnco1 + [CH2]N | 452.1 |
| C-N | [CH2]c1c(C(C)c2cnco2)ccn1B(O)O + amino radical ([NH2]) | 325.4 |
| C-H | [CH2]C(c1cnco1)c1ccn(B(O)O)c1CN + hydrogen atom ([H]) | 426.1 |
| C-H | C[C](c1cnco1)c1ccn(B(O)O)c1CN + hydrogen atom ([H]) | 329.5 |
| C-H | CC(c1[c]nco1)c1ccn(B(O)O)c1CN + hydrogen atom ([H]) | 497.6 |
| C-H | CC(c1cn[c]o1)c1ccn(B(O)O)c1CN + hydrogen atom ([H]) | 496.4 |
| C-H | CC(c1cnco1)c1[c]cn(B(O)O)c1CN + hydrogen atom ([H]) | 497.9 |
| C-H | CC(c1cnco1)c1c[c]n(B(O)O)c1CN + hydrogen atom ([H]) | 502.2 |
| O-H | CC(c1cnco1)c1ccn(B([O])O)c1CN + hydrogen atom ([H]) | 496.0 |
| C-H | CC(c1cnco1)c1ccn(B(O)O)c1[CH]N + hydrogen atom ([H]) | 361.6 |
| N-H | CC(c1cnco1)c1ccn(B(O)O)c1C[NH] + hydrogen atom ([H]) | 429.5 |